**Computed geometry and vibrations (isolated molecules, Å, at the energy minimum)**

O=C/C(CF)=N\O, C3H4FNO2

Harmonic vibrations (cm^-1): 80, 105, 179, 254, 298, 332, 463, 507, 584, 662, 828, 981, 1006, 1042, 1077, 1268, 1319, 1387, 1408, 1446, 1501, 1679, 1744, 3046, 3087, 3152, 3839
Zero-point energy: 47.6 kcal/mol
Entropy at 298.15 K (vibrations below 60 cm^-1 counted as 60): 353.5 J/(mol K)
Rotational constants (GHz): 3.582, 2.157, 1.459

11
O=C/C(CF)=N\O C3H4FNO2
C 0.600 -1.189 0.479
C -0.030 0.077 0.006
H 1.791 2.176 1.075
H -1.995 -0.684 -0.334
O -0.000 -2.237 0.418
C -1.285 -0.003 -0.799
H 1.617 -1.122 0.879
H -1.713 0.989 -0.913
O 1.578 1.242 1.005
F -0.985 -0.503 -2.056
N 0.421 1.255 0.240

C=C(C)/C=C(/C)Oc1ccccc1, C12H14O

Harmonic vibrations (cm^-1): 30, 44, 56, 145, 167, 176, 210, 236, 262, 295, 366, 402, 420, 454, 492, 505, 524, 604, 621, 654, 704, 722, 764, 797, 841, 851, 892, 908, 909, 940, 981, 997, 998, 1018, 1041, 1044, 1063, 1067, 1072, 1098, 1170, 1184, 1192, 1262, 1324, 1335, 1352, 1365, 1418, 1420, 1448, 1481, 1488, 1492, 1497, 1505, 1528, 1639, 1648, 1659, 1721, 3038, 3043, 3101, 3114, 3130, 3141, 3146, 3168, 3183, 3190, 3200, 3206, 3213, 3237
Zero-point energy: 142.4 kcal/mol
Entropy at 298.15 K (vibrations below 60 cm^-1 counted as 60): 462.8 J/(mol K)
Rotational constants (GHz): 1.465, 0.485, 0.439

27
C=C(C)/C=C(/C)Oc1ccccc1 C12H14O
H 1.832 -0.279 0.780
O -0.181 1.100 -0.240
C 0.374 -1.570 -3.367
H -2.712 1.931 0.042
H 0.812 1.691 -2.499
H -0.483 -3.058 -2.082
C -0.407 -1.150 -1.118
C 0.918 0.146 3.818
C -2.505 0.918 0.389
C -0.199 -2.020 -2.185
C 1.909 0.463 1.575
C 0.745 -0.232 -3.480
H 1.910 0.019 4.228
C 0.735 0.379 2.509
H -2.741 0.237 -0.430
C -0.636 0.527 2.018
C -1.070 0.799 0.781
H 2.830 0.286 2.126
C 0.534 0.649 -2.429
C -0.045 0.185 -1.252
H -1.411 0.396 2.763
H 0.535 -2.251 -4.189
H -0.834 -1.505 -0.191
H 1.197 0.130 -4.393
H 0.082 0.080 4.501
H -3.155 0.691 1.231
H 1.964 1.438 1.095

Br[C@H]1CC[C@H]2O[C@@H](OCc3ccncn3)SCC[C@H]2N1, C13H18BrN3O2S

Harmonic vibrations (cm^-1): 14, 22, 30, 75, 81, 90, 124, 143, 159, 190, 207, 226, 258, 284, 295, 328, 367, 370, 372, 394, 428, 442, 495, 497, 506, 546, 574, 605, 622, 675, 689, 711, 729, 758, 765, 771, 852, 858, 872, 884, 950, 973, 985, 987, 1004, 1011, 1021, 1024, 1038, 1046, 1077, 1088, 1094, 1111, 1132, 1143, 1166, 1174, 1188, 1189, 1207, 1226, 1243, 1255, 1257, 1284, 1291, 1305, 1320, 1326, 1333, 1346, 1352, 1382, 1390, 1394, 1405, 1413, 1423, 1428, 1443, 1466, 1483, 1489, 1501, 1508, 1511, 1530, 1606, 1634, 2989, 3032, 3033, 3040, 3054, 3055, 3058, 3074, 3090, 3109, 3113, 3130, 3133, 3159, 3178, 3189, 3236, 3586
Zero-point energy: 195.4 kcal/mol
Entropy at 298.15 K (vibrations below 60 cm^-1 counted as 60): 580.3 J/(mol K)
Rotational constants (GHz): 0.707, 0.090, 0.089

38
Br[C@H]1CC[C@H]2O[C@@H](OCc3ccncn3)SCC[C@H]2N1 C13H18BrN3O2S
H 2.470 -2.066 0.336
H 0.055 2.312 0.185
H 0.629 -4.593 0.207
H 2.581 -0.889 -2.039
H 0.124 6.669 -1.304
H 1.989 0.007 -0.649
C -0.312 2.271 -0.841
N -1.776 6.106 -1.854
C 1.756 -2.147 -0.482
C -2.589 5.055 -1.976
H -0.850 -3.033 3.122
N 0.352 -3.808 0.776
H -2.861 2.919 -1.771
H -3.590 5.260 -2.335
O -1.308 1.271 -0.978
N -0.064 4.637 -1.078
C -0.896 3.599 -1.212
H -1.354 -1.769 1.041
C -2.197 3.761 -1.667
C -0.847 -0.026 -0.849
Br 2.840 -3.869 2.364
H -0.156 -0.673 2.906
H 0.531 2.057 -1.504
C -0.297 -1.490 0.938
C 0.373 -2.540 0.048
H 2.096 -2.975 -1.109
O -0.225 -0.181 0.386
C 0.339 -1.438 2.310
H -0.267 -2.693 -0.822
C 0.208 -2.801 2.973
H -1.732 -0.660 -0.928
H 0.696 -2.818 3.944
C 0.774 -3.899 2.098
H 0.585 -4.891 2.487
H 1.391 -1.161 2.218
S 0.291 -0.488 -2.242
C -0.551 5.830 -1.409
C 1.790 -0.847 -1.291

Br[C@H]1CC[C@@H]2O[C@H](OCc3ccncn3)SCC[C@H]2N1, C13H18BrN3O2S

Harmonic vibrations (cm^-1): 21, 32, 42, 52, 73, 109, 116, 150, 166, 195, 212, 242, 256, 280, 314, 321, 360, 373, 377, 392, 429, 453, 479, 502, 503, 519, 554, 614, 668, 681, 689, 751, 767, 775, 789, 825, 838, 860, 866, 900, 943, 974, 980, 987, 1004, 1008, 1018, 1023, 1040, 1073, 1080, 1095, 1103, 1122, 1126, 1138, 1154, 1171, 1182, 1196, 1221, 1230, 1238, 1250, 1274, 1275, 1288, 1311, 1321, 1333, 1336, 1339, 1346, 1356, 1372, 1376, 1392, 1402, 1411, 1421, 1422, 1467, 1483, 1486, 1496, 1499, 1500, 1511, 1603, 1634, 2930, 3009, 3016, 3029, 3038, 3052, 3059, 3059, 3064, 3081, 3093, 3115, 3117, 3118, 3178, 3186, 3215, 3522
Zero-point energy: 195.0 kcal/mol
Entropy at 298.15 K (vibrations below 60 cm^-1 counted as 60): 578.9 J/(mol K)
Rotational constants (GHz): 0.411, 0.138, 0.119

38
Br[C@H]1CC[C@@H]2O[C@H](OCc3ccncn3)SCC[C@H]2N1 C13H18BrN3O2S
C -0.575 0.571 -2.415
N 1.832 0.581 -2.338
H -2.006 -0.427 -1.108
C -1.383 1.667 0.798
O -2.143 1.243 1.879
H 0.590 2.214 -0.543
C 0.638 0.304 -1.536
C 3.217 1.111 -0.435
H -1.005 2.651 1.084
C 3.055 0.237 -1.658
H 0.543 -2.605 3.620
H 1.775 0.091 -3.223
C -2.824 0.008 1.706
C -1.925 0.472 -1.719
H 3.293 2.148 -0.766
C -1.216 -3.176 0.975
Br 4.538 0.513 -2.894
H 1.979 -0.102 0.854
C -1.915 -1.189 1.813
C 2.004 0.922 0.470
H -2.717 0.432 -2.466
H 3.129 -0.822 -1.393
C -1.000 -1.317 2.855
H 2.058 1.588 1.332
N -2.034 -2.124 0.871
H -0.906 -0.551 3.609
H 0.606 -0.743 -1.190
H -3.563 -0.021 2.506
H -0.556 -0.157 -3.233
H -1.313 -3.934 0.210
C -0.200 -2.443 2.851
S -2.359 1.934 -0.737
O -0.348 0.756 0.607
N -0.293 -3.388 1.906
H -0.466 1.561 -2.862
H -3.346 -0.017 0.750
H 4.134 0.852 0.091
C 0.701 1.159 -0.274

Nc1cccc(C(=O)NCS)c1, C8H10N2OS

Harmonic vibrations (cm^-1): 38, 52, 86, 142, 171, 225, 272, 281, 299, 336, 392, 420, 439, 483, 522, 535, 572, 625, 674, 691, 698, 746, 772, 811, 836, 895, 912, 926, 984, 1013, 1052, 1075, 1093, 1138, 1156, 1189, 1250, 1295, 1321, 1336, 1351, 1354, 1464, 1491, 1526, 1545, 1637, 1654, 1672, 1729, 2705, 3102, 3170, 3175, 3190, 3191, 3206, 3571, 3635, 3675
Zero-point energy: 108.4 kcal/mol
Entropy at 298.15 K (vibrations below 60 cm^-1 counted as 60): 448.2 J/(mol K)
Rotational constants (GHz): 1.943, 0.376, 0.339

22
Nc1cccc(C(=O)NCS)c1 C8H10N2OS
H -0.797 1.743 2.992
C 1.186 1.284 2.344
S -1.963 -3.064 -2.508
H -1.877 0.871 0.953
C -0.194 1.313 2.205
H -0.693 -2.778 -2.815
N 3.370 0.674 1.484
N -1.891 -0.657 -1.170
H 3.763 1.363 2.104
O 0.083 -0.392 -2.234
C 1.376 0.252 0.181
C -0.008 0.270 0.051
H -2.173 -0.777 -3.202
H -2.283 -0.859 -0.266
C -0.804 0.806 1.064
H -3.542 -1.327 -2.220
C -0.577 -0.285 -1.213
C 1.988 0.754 1.328
H 3.883 0.616 0.621
H 1.966 -0.158 -0.628
C -2.460 -1.322 -2.310
H 1.650 1.674 3.240

C[C@H](CF)OC(=O)Cc1cccs1, C9H11FO2S

Harmonic vibrations (cm^-1): 13, 22, 41, 75, 92, 146, 182, 210, 219, 261, 288, 359, 415, 455, 491, 510, 555, 581, 636, 697, 709, 757, 802, 840, 855, 872, 913, 916, 951, 963, 990, 1061, 1087, 1097, 1124, 1138, 1156, 1193, 1209, 1275, 1293, 1300, 1332, 1343, 1394, 1397, 1418, 1442, 1476, 1479, 1498, 1507, 1511, 1578, 1797, 3048, 3062, 3076, 3097, 3119, 3131, 3144, 3147, 3210, 3226, 3255
Zero-point energy: 117.8 kcal/mol
Entropy at 298.15 K (vibrations below 60 cm^-1 counted as 60): 482.4 J/(mol K)
Rotational constants (GHz): 1.283, 0.388, 0.359

24
C[C@H](CF)OC(=O)Cc1cccs1 C9H11FO2S
H 0.738 -2.803 0.564
C 1.175 -1.815 0.704
H -1.727 -0.404 -2.374
C 2.674 -1.900 0.633
H -0.370 -1.106 2.010
C -0.848 3.470 -0.145
H 3.111 -0.903 0.574
O -1.274 -1.917 -0.367
H 3.058 -2.421 1.509
S 0.228 2.296 -0.773
O 0.776 -0.983 -0.402
F 3.065 -2.605 -0.491
H -2.986 3.677 0.056
C -2.273 1.809 -0.900
C -0.497 -1.112 -0.809
C -1.066 1.258 -1.231
H 1.012 -1.813 2.849
C -0.823 -0.080 -1.864
H 1.147 -0.200 2.124
H -3.213 1.315 -1.098
H -0.004 -0.030 -2.580
C -2.150 3.081 -0.276
H -0.466 4.381 0.281
C 0.714 -1.193 2.005